# Conformers (calculated, gas phase, atoms numbered as in the SMILES, hydrogens last, ±0.4 kJ/mol)

## Cc1ccc(/C=C\C=C/CN)cc1

| conformer | shape | energy above the lowest (kJ/mol) |
| --- | --- | --- |
| 1 | C4-C5-C6-C7 -144°; C6-C7-C8-C9 -171°; C8-C9-C10-N11 -127°; C9-C10-N11-H25 65° | 0.0 |
| 2 | C4-C5-C6-C7 -143°; C6-C7-C8-C9 -172°; C8-C9-C10-N11 -114°; C9-C10-N11-H25 -63° | 0.1 |
| 3 | C4-C5-C6-C7 136°; C6-C7-C8-C9 -56°; C8-C9-C10-N11 123°; C9-C10-N11-H25 174° | 5.7 |
| 4 | C4-C5-C6-C7 145°; C6-C7-C8-C9 -49°; C8-C9-C10-N11 -142°; C9-C10-N11-H25 -176° | 7.6 |

## Cc1ccc(/C=C/C=C/F)cc1

| conformer | shape | energy above the lowest (kJ/mol) |
| --- | --- | --- |
| 1 | C4-C5-C6-C7 -174°; C6-C7-C8-C9 -180° | 0.0 |
| 2 | C4-C5-C6-C7 -15°; C6-C7-C8-C9 -38° | 12.1 |

## Cc1ccc(/C=C/C=C\F)cc1

| conformer | shape | energy above the lowest (kJ/mol) |
| --- | --- | --- |
| 1 | C4-C5-C6-C7 179°; C6-C7-C8-C9 180° | 0.0 |
| 2 | C4-C5-C6-C7 -7°; C6-C7-C8-C9 -1° | 11.7 |

## Cc1ccc(/C=C\C=C\F)cc1

| conformer | shape | energy above the lowest (kJ/mol) |
| --- | --- | --- |
| 1 | C4-C5-C6-C7 -40°; C6-C7-C8-C9 175° | 0.0 |
| 2 | C4-C5-C6-C7 -134°; C6-C7-C8-C9 41° | 15.8 |

## Cc1ccc(/C=C/C=C/Oc2ccccc2)cc1

| conformer | shape | energy above the lowest (kJ/mol) |
| --- | --- | --- |
| 1 | C4-C5-C6-C7 -172°; C6-C7-C8-C9 -179°; C8-C9-O10-C11 153°; C9-O10-C11-C12 -28° | 0.0 |
| 2 | C4-C5-C6-C7 -9°; C6-C7-C8-C9 178°; C8-C9-O10-C11 150°; C9-O10-C11-C12 -27° | 0.0 |
| 3 | C4-C5-C6-C7 168°; C6-C7-C8-C9 179°; C8-C9-O10-C11 153°; C9-O10-C11-C12 153° | 0.2 |
| 4 | C4-C5-C6-C7 1°; C6-C7-C8-C9 -180°; C8-C9-O10-C11 0°; C9-O10-C11-C12 92° | 2.4 |
| 5 | C4-C5-C6-C7 -176°; C6-C7-C8-C9 -179°; C8-C9-O10-C11 0°; C9-O10-C11-C12 -92° | 2.6 |

## Cc1ccc(/C=C/C=C\Oc2ccccc2)cc1

| conformer | shape | energy above the lowest (kJ/mol) |
| --- | --- | --- |
| 1 | C4-C5-C6-C7 5°; C6-C7-C8-C9 179°; C8-C9-O10-C11 151°; C9-O10-C11-C12 155° | 0.0 |
| 2 | C4-C5-C6-C7 -4°; C6-C7-C8-C9 -179°; C8-C9-O10-C11 -153°; C9-O10-C11-C12 -152° | 0.1 |
| 3 | C4-C5-C6-C7 -5°; C6-C7-C8-C9 178°; C8-C9-O10-C11 154°; C9-O10-C11-C12 155° | 0.1 |
| 4 | C4-C5-C6-C7 -174°; C6-C7-C8-C9 180°; C8-C9-O10-C11 153°; C9-O10-C11-C12 153° | 0.2 |
| 5 | C4-C5-C6-C7 -7°; C6-C7-C8-C9 180°; C8-C9-O10-C11 -152°; C9-O10-C11-C12 31° | 0.3 |